Geometry (computed, gas phase, Å, at the energy minimum)

43
C16H23N3O
H 5.098 2.344 1.472
H 2.904 2.397 4.504
H 3.651 0.008 4.010
C -1.640 1.617 2.112
H -1.226 2.622 2.140
H -3.702 -2.706 -4.617
O -2.670 -3.703 -3.138
H -0.655 -2.783 -4.684
H -2.783 -3.123 -1.209
N -1.864 -0.586 -1.365
C -1.602 -2.241 -4.750
H -1.693 -1.858 -5.767
C -2.415 1.355 3.310
C -2.280 1.288 0.743
H 4.130 -0.442 2.370
H 2.884 3.597 3.208
H 5.158 0.635 3.326
C 3.397 2.715 3.587
H -2.522 -0.493 -3.877
H -3.738 -2.126 -2.324
H -0.778 -0.395 2.178
H -2.695 -4.078 -5.115
H -0.703 -2.187 -2.127
C -1.623 -1.100 -3.739
C -2.737 -3.207 -4.464
C 1.995 1.225 2.251
H 3.551 2.938 0.851
H -2.602 2.127 0.134
C -0.535 0.580 1.746
C -2.788 -2.659 -2.193
H 4.063 1.283 0.506
C 3.387 1.591 2.547
N -3.034 1.124 4.260
C -0.925 -0.348 -0.545
C 4.065 2.069 1.260
H 4.427 2.986 3.822
H -0.764 -0.439 -3.866
H -3.078 0.546 0.809
C 0.849 0.926 2.011
N -0.999 0.695 0.348
C -1.646 -1.655 -2.320
C 4.125 0.368 3.098
H 0.015 -0.907 -0.500

Structure: CC(C)(C)C#C[C@H]1[C@H](C#N)CN1/C=N/[C@@H]1CCCOC1